Geometry of C[C@@H]1CC[C@H](C=O)CC1, C8H14O (computed, gas phase, Å, at the energy minimum):

Rotational constants (GHz): 2.571, 1.198, 1.090

23
C[C@@H]1CC[C@H](C=O)CC1 C8H14O
H 2.63 1.31 -1.26
H -1.33 -1.45 0.26
H 2.07 -1.02 -1.25
H -0.38 -0.15 2.85
H -2.03 -0.69 2.53
C -0.98 -0.87 2.29
O 1.28 2.63 -0.59
H -2.17 0.86 0.53
C -0.85 0.86 -1.18
H -0.54 1.42 0.87
H 0.45 -1.62 -1.57
H -1.52 0.20 -1.75
C -1.11 0.68 0.31
H 1.03 -1.98 0.80
C 1.01 -0.85 -1.03
C 0.59 0.53 -1.55
C 1.57 1.57 -1.09
H 0.69 0.52 -2.65
H -1.08 1.88 -1.48
H 1.36 -0.28 1.02
H -0.71 -1.87 2.64
C 0.74 -0.99 0.46
C -0.72 -0.71 0.80